# Geometry, calculated (gas phase, Å, at the energy minimum)

18
C7H7NO2S
N -0.8801 -1.5288 -1.2532
C -0.1423 0.3664 0.0412
C 1.5556 1.9456 1.9217
H 1.5310 2.5547 1.0218
C 0.9718 -0.3395 0.4882
S 2.1795 0.2969 1.5749
C -1.0215 -0.2768 -0.8178
H 2.2588 2.3794 2.6277
H -0.3564 1.3843 0.3250
H -2.5566 -1.1407 -2.2135
O -2.4941 1.5866 -1.0167
H 0.5709 1.9017 2.3800
C 1.1344 -1.6546 0.0352
C -2.2364 0.4540 -1.3223
H 0.3043 -3.2121 -1.1809
C 0.1948 -2.1977 -0.8225
H 1.9831 -2.2450 0.3513
O -2.9968 -0.2744 -2.1401
SMILES: CSc1ccnc(C(=O)O)c1

27
C10H15NS
H 0.8410 1.1280 -2.6924
H 2.6648 2.8064 0.0929
H 2.0981 2.3047 -2.2901
H 1.8080 2.0037 1.4153
N 1.3292 -0.8454 -0.1225
C 0.0282 2.6441 -0.5609
H 0.5093 3.5721 -0.8699
S -3.0494 -1.3382 0.9901
H 2.9399 1.0848 0.4151
H -4.2836 -3.1974 1.6802
C -0.8736 0.0282 0.1934
H -2.6117 -3.3508 2.2454
H -3.0247 -3.7095 0.5451
H -0.7529 -3.2925 0.8677
C 0.4639 0.1848 -0.1447
C 0.8620 -2.0362 0.2343
H -0.7888 2.4467 -1.2559
C 1.0587 1.5200 -0.5661
H -0.3913 2.8025 0.4332
C 1.6300 1.3698 -1.9789
H 2.3739 0.5765 -2.0054
C -3.2400 -3.0755 1.4017
H -1.5515 0.8683 0.1688
C -0.4590 -2.2930 0.5885
H 1.5822 -2.8455 0.2427
C 2.1910 1.8737 0.4020
C -1.3537 -1.2303 0.5703
SMILES: CSc1ccnc(C(C)(C)C)c1

18
C7H9NS
H -3.7819 0.2650 1.5872
H 1.6175 -2.3307 -2.1050
H -2.5995 1.3025 0.7766
N 1.9170 -0.5750 -1.0796
C -0.1756 -1.7631 -1.0879
H -2.1106 0.3026 2.1739
S -2.4325 -1.0332 0.1915
H -0.3496 1.0393 0.7972
H -0.7412 -2.6171 -1.4331
C 1.3603 0.3414 -0.2824
H 1.7641 2.0978 0.8928
H 3.1915 1.1305 0.4746
C 1.1462 -1.5983 -1.4621
C 0.0363 0.2644 0.1529
C 2.2311 1.4949 0.1174
H 2.4234 2.1290 -0.7474
C -0.7561 -0.8039 -0.2553
C -2.7404 0.3539 1.2889
SMILES: CSc1ccnc(C)c1

22
C9H11NS
C -0.2894 0.4067 0.4388
C 0.1965 2.0962 2.3198
H 0.0185 0.5258 3.8809
C 0.3220 -0.4365 -0.4933
H -2.1764 -0.3906 -2.7706
N -1.4989 0.9413 0.2501
C -1.6119 -0.1850 -1.8720
S 0.2799 -1.7851 -2.9325
C -0.3456 -0.7434 -1.6730
H 1.0473 2.5596 2.7947
H -1.4753 0.7619 2.8428
H 1.3892 0.2979 1.8102
H 2.5262 -1.3742 -2.1576
C -0.4108 0.8933 2.9616
C 0.4072 0.7355 1.7025
H 1.3010 -0.8358 -0.2748
C -2.1297 0.6383 -0.8888
H -3.1083 1.0824 -1.0197
H 1.8034 -2.8006 -1.3610
H -0.4710 2.7530 1.7835
C 1.8928 -2.2475 -2.2929
H 2.3332 -2.8930 -3.0488
SMILES: CSc1ccnc(C2CC2)c1

17
C7H7NOS
C -0.1963 -2.3224 0.7931
H 3.1961 -0.7594 1.7127
H 0.6598 1.2441 -0.1863
H -2.1015 -2.0703 -0.1524
H -0.4738 2.0924 -2.0373
O 2.9513 1.0809 0.9040
C 0.3522 0.2398 0.0601
H -0.3935 -3.3428 1.0936
C 1.2400 -0.5683 0.7648
C -1.1551 -1.6092 0.0935
C 2.5742 -0.0386 1.1602
H -2.1137 2.7603 -1.9702
H -1.1505 2.6647 -0.4863
C -1.3725 2.1757 -1.4314
S -2.1284 0.5684 -1.1659
N 0.9969 -1.8259 1.1365
C -0.8853 -0.2893 -0.2887
SMILES: CSc1ccnc(C=O)c1

20
C7H10N2S
H -0.1521 2.5144 -2.8555
H -2.6039 1.0936 0.2924
N -1.0878 0.9144 -1.0773
C 0.7877 -0.4244 -0.4181
C 0.1151 0.3737 -1.3303
H 1.7007 0.2660 -2.7618
H -0.9331 -2.2619 3.0788
H 0.0847 0.2136 -3.4451
C 0.7015 0.6934 -2.6840
C 0.0152 -1.8044 3.3501
C -1.6325 0.6522 0.1069
H -1.5534 -0.2942 2.0252
S 1.1115 -1.7000 1.9319
H 1.3766 2.5783 -2.3290
H 0.5250 -2.4415 4.0682
H 1.7575 -0.8340 -0.6688
N 0.7689 2.1161 -2.9939
C -1.0407 -0.1364 1.0895
H -0.1475 -0.8262 3.7957
C 0.2066 -0.6927 0.8251
SMILES: CSc1ccnc(CN)c1